# Calculated enthalpies of isomers (isolated molecules, 298.15 K)

## C7H13NO2 (±0.2 kcal/mol)

isomer: enthalpy above the lowest of these (kcal/mol)
C/N=C(\CCOC)C(C)=O: 0.0
C/N=C(/CCOC)C(C)=O: 4.2

## C10H8F3NO2S (±0.7 kcal/mol)

O=Cc1nccc2c1S[C@@H](OC(F)(F)F)CC2: 0.0
C#Cc1cccc(S(=O)(=O)NCC(F)(F)F)c1: 40.5

## C11H14N2O (±0.6 kcal/mol)

CC(=O)Nc1cccc(/C=C/CN)c1: 0.0
C=Cc1cccc(C(=O)NCCN)c1: 1.2
Nc1cccc(C(=O)NCC2CC2)c1: 5.5
C=CCNC(=O)c1cccc(CN)c1: 5.7
N[C@@H](NC(=O)c1ccccc1)C1CC1: 6.5
NCNC(=O)c1cccc(C2CC2)c1: 7.0

## C12H13F2N3O3S2 (±0.3 kcal/mol)

C#C[C@@]1(C(=O)Oc2n[nH]c(S[C@@](O)(F)SC)c2F)CCNC1: 0.0
C#C[C@@]1(C(=O)Oc2n[nH]c(S[C@](O)(F)SC)c2F)CCNC1: 0.9

## C7H13O3P (±0.2 kcal/mol)

CP(C)CC(=O)/C=C(\O)CO: 0.0
CP(C)CC(=O)/C=C(/O)CO: 6.8

## C16H23N5O (±0.9 kcal/mol)

CCCC(C)(C)NC(=O)c1cnc(NCc2ccncc2)[nH]1: 0.0
O=C(Cc1cnc(CCc2cnn[nH]2)[nH]1)C1CCCCCC1: 27.8
CC(C)(CCCO)[C@@H]1C[C@H](Cc2cnccn2)c2n[nH]nc21: 44.0
O/N=C/[C@@H]1C[C@@H](N[C@@]23CCCC[C@@H]2CCN3)c2nccnc21: 57.7
Cc1c[nH]nc1C[C@@H]1CCc2ncccc2C[C@H]1NCNO: 60.7
C[C@@H]1CCC[C@@H]2[C@@H](C#N)[C@H](OCc3cc(CN)nnn3)C[C@H]21: 61.7
O=Cc1nnn(/C=C/[C@@H]2CCC[C@@H]3[C@@H]4CCNCC[C@H]4[C@@H]32)n1: 83.5
C#CN1CC[C@@H](NO)[C@@H]2CC[C@@H](NCc3ncccn3)C[C@H]21: 99.6

## C5H9NO2 (±0.18 kcal/mol)

O=CC/N=C/CCO: 0.0
O=CC/N=C\CCO: 4.0

## C7H11NO (±0.19 kcal/mol)

CN(C)/C=C/C=C/C=O: 0.0
CN(C)/C=C/C=C\C=O: 1.9
CN(C)/C=C\C=C\C=O: 4.8
CN(C)/C=C\C=C/C=O: 8.1